Conformers, computed (gas phase, atoms numbered as in the SMILES, hydrogens last, from a machine-learned potential, ±0.4 kJ/mol)

C#C[C@@H]1CCC[C@@H](/N=C/c2ccco2)[C@H]1C(=O)O

conformer	shape	ΔE (kJ/mol)
1	C6-C7-N8-C9 -105°; N8-C9-C10-C11 0°; C7-C15-C16-O17 144°; C15-C16-O18-H33 6°; C2 on C3 axial; N8 on C7 equatorial; C16 on C15 axial; hydrogen bond O18-H···N8 1.73 Å	0.00
2	C6-C7-N8-C9 -105°; N8-C9-C10-C11 180°; C7-C15-C16-O17 144°; C15-C16-O18-H33 6°; C2 on C3 axial; N8 on C7 equatorial; C16 on C15 axial; hydrogen bond O18-H···N8 1.74 Å	0.13
3	C6-C7-N8-C9 -116°; N8-C9-C10-C11 0°; C7-C15-C16-O17 69°; C15-C16-O18-H33 179°; C2 on C3 axial; N8 on C7 equatorial; C16 on C15 axial	15.46
4	C6-C7-N8-C9 -116°; N8-C9-C10-C11 2°; C7-C15-C16-O17 -120°; C15-C16-O18-H33 -180°; C2 on C3 axial; N8 on C7 equatorial; C16 on C15 axial	22.07

C#C[C@@H]1CCC[C@@H](/N=C\c2ccco2)[C@H]1C(=O)O

conformer	shape	ΔE (kJ/mol)
1	C6-C7-N8-C9 -86°; N8-C9-C10-C11 -176°; C7-C15-C16-O17 140°; C15-C16-O18-H33 6°; C2 on C3 axial; N8 on C7 equatorial; C16 on C15 axial; hydrogen bond O18-H···N8 1.74 Å	0.00
2	C6-C7-N8-C9 -134°; N8-C9-C10-C11 -19°; C7-C15-C16-O17 149°; C15-C16-O18-H33 4°; C2 on C3 axial; N8 on C7 equatorial; C16 on C15 axial; hydrogen bond O18-H···N8 1.75 Å	3.86
3	C6-C7-N8-C9 -130°; N8-C9-C10-C11 -20°; C7-C15-C16-O17 149°; C15-C16-O18-H33 4°; C2 on C3 axial; N8 on C7 equatorial; C16 on C15 axial; hydrogen bond O18-H···N8 1.74 Å	3.89
4	C6-C7-N8-C9 -90°; N8-C9-C10-C11 13°; C7-C15-C16-O17 65°; C15-C16-O18-H33 179°; C2 on C3 axial; N8 on C7 equatorial; C16 on C15 axial	17.48
5	C6-C7-N8-C9 -141°; N8-C9-C10-C11 178°; C7-C15-C16-O17 79°; C15-C16-O18-H33 178°; C2 on C3 equatorial; N8 on C7 axial; C16 on C15 equatorial	18.62